Calculated tautomeric equilibria (isolated molecules, 298.15 K, from a machine-learned potential, ±3 kJ/mol)

tautomer A	tautomer B	ΔH (A to B) (kJ/mol)	ΔG (A to B) (kJ/mol)
CC(=O)Nc1cccc2cc(S(C)(=O)=O)[nH]c12	C=C(O)Nc1cccc2cc(S(C)(=O)=O)[nH]c12	101	104
CC(=O)Nc1cccc2cc(S(C)(=O)=O)[nH]c12	CC(O)=Nc1cccc2cc(S(C)(=O)=O)[nH]c12	44	45
CC(=O)Nc1cccc2cc(S)[nH]c12	C=C(O)Nc1cccc2c1N=C(S)C2	124	126
CC(=O)Nc1cccc2cc(S)[nH]c12	CC(=O)Nc1cccc2c1NC(=S)C2	-5	-2
CC(=O)Nc1cccc2cc(S)[nH]c12	C=C(O)Nc1cccc2c1NC(=S)C2	95	99
CC(=O)Nc1cccc2cc(S)[nH]c12	CC(O)=Nc1cccc2c1NC(=S)C2	39	42